**Bond lengths and angles of FC(F)(F)c1c[nH]cn1 (computed, isolated molecules, atoms numbered as in the SMILES, hydrogens last)**

bond: length (Å)
F1-C2: 1.341
C2-F3: 1.335
C2-F4: 1.335
C2-C5: 1.486
C5:C6: 1.365
C6:N7: 1.369
N7:C8: 1.362
C8:N9: 1.309
N9:C5: 1.371

angle: value (degrees)
F1-C2-F3: 107.4
F1-C2-F4: 107.4
F1-C2-C5: 110.3
F3-C2-F4: 107.0
F3-C2-C5: 112.3
F4-C2-C5: 112.2
C2-C5-C6: 127.2
C2-C5-N9: 121.4
C6-C5-N9: 111.4
C5-C6-N7: 104.6
C6-N7-C8: 107.5
N7-C8-N9: 111.8
C8-N9-C5: 104.7